**Bond dissociation enthalpies (computed, isolated molecules, 298.15 K, ±2 kJ/mol)**

**CC=Cc1cccc(Cc2ccccc2)c1**

{"bond": "C-C", "radicals_formed": "methyl radical ([CH3]) + [CH]=Cc1cccc(Cc2ccccc2)c1", "bond_dissociation_enthalpy_kj_per_mol": 426}
{"bond": "C-C", "radicals_formed": "[CH]=CC + [c]1cccc(Cc2ccccc2)c1", "bond_dissociation_enthalpy_kj_per_mol": 488}
{"bond": "C-C", "radicals_formed": "CC=Cc1c[c]ccc1 + benzyl radical ([CH2]c1ccccc1)", "bond_dissociation_enthalpy_kj_per_mol": 379}
{"bond": "C-C", "radicals_formed": "[CH2]c1cccc(C=CC)c1 + phenyl radical ([c]1ccccc1)", "bond_dissociation_enthalpy_kj_per_mol": 379}
{"bond": "C-H", "radicals_formed": "[CH2]C=Cc1cccc(Cc2ccccc2)c1 + hydrogen atom ([H])", "bond_dissociation_enthalpy_kj_per_mol": 346}
{"bond": "C-H", "radicals_formed": "C[C]=Cc1cccc(Cc2ccccc2)c1 + hydrogen atom ([H])", "bond_dissociation_enthalpy_kj_per_mol": 451}
{"bond": "C-H", "radicals_formed": "CC=[C]c1cccc(Cc2ccccc2)c1 + hydrogen atom ([H])", "bond_dissociation_enthalpy_kj_per_mol": 436}
{"bond": "C-H", "radicals_formed": "CC=Cc1[c]ccc(Cc2ccccc2)c1 + hydrogen atom ([H])", "bond_dissociation_enthalpy_kj_per_mol": 470}
{"bond": "C-H", "radicals_formed": "CC=Cc1c[c]cc(Cc2ccccc2)c1 + hydrogen atom ([H])", "bond_dissociation_enthalpy_kj_per_mol": 471}
{"bond": "C-H", "radicals_formed": "CC=Cc1cc[c]c(Cc2ccccc2)c1 + hydrogen atom ([H])", "bond_dissociation_enthalpy_kj_per_mol": 472}
{"bond": "C-H", "radicals_formed": "CC=Cc1cccc([CH]c2ccccc2)c1 + hydrogen atom ([H])", "bond_dissociation_enthalpy_kj_per_mol": 347}
{"bond": "C-H", "radicals_formed": "CC=Cc1cccc(Cc2[c]cccc2)c1 + hydrogen atom ([H])", "bond_dissociation_enthalpy_kj_per_mol": 471}
{"bond": "C-H", "radicals_formed": "CC=Cc1cccc(Cc2c[c]ccc2)c1 + hydrogen atom ([H])", "bond_dissociation_enthalpy_kj_per_mol": 471}
{"bond": "C-H", "radicals_formed": "CC=Cc1cccc(Cc2cc[c]cc2)c1 + hydrogen atom ([H])", "bond_dissociation_enthalpy_kj_per_mol": 472}
{"bond": "C-H", "radicals_formed": "CC=Cc1[c]c(Cc2ccccc2)ccc1 + hydrogen atom ([H])", "bond_dissociation_enthalpy_kj_per_mol": 470}

**CC=Cc1cccc(OC(C)=O)c1**

{"bond": "C-C", "radicals_formed": "methyl radical ([CH3]) + [CH]=Cc1cccc(OC(C)=O)c1", "bond_dissociation_enthalpy_kj_per_mol": 426}
{"bond": "C-C", "radicals_formed": "[CH]=CC + CC(=O)Oc1c[c]ccc1", "bond_dissociation_enthalpy_kj_per_mol": 489}
{"bond": "C-O", "radicals_formed": "CC=Cc1c[c]ccc1 + CC([O])=O", "bond_dissociation_enthalpy_kj_per_mol": 418}
{"bond": "C-O", "radicals_formed": "CC=Cc1cccc([O])c1 + acetyl radical (C[C]=O)", "bond_dissociation_enthalpy_kj_per_mol": 318}
{"bond": "C-C", "radicals_formed": "CC=Cc1cccc(O[C]=O)c1 + methyl radical ([CH3])", "bond_dissociation_enthalpy_kj_per_mol": 388}
{"bond": "C-H", "radicals_formed": "[CH2]C=Cc1cccc(OC(C)=O)c1 + hydrogen atom ([H])", "bond_dissociation_enthalpy_kj_per_mol": 347}
{"bond": "C-H", "radicals_formed": "C[C]=Cc1cccc(OC(C)=O)c1 + hydrogen atom ([H])", "bond_dissociation_enthalpy_kj_per_mol": 451}
{"bond": "C-H", "radicals_formed": "CC=[C]c1cccc(OC(C)=O)c1 + hydrogen atom ([H])", "bond_dissociation_enthalpy_kj_per_mol": 437}
{"bond": "C-H", "radicals_formed": "CC=Cc1[c]ccc(OC(C)=O)c1 + hydrogen atom ([H])", "bond_dissociation_enthalpy_kj_per_mol": 475}
{"bond": "C-H", "radicals_formed": "CC=Cc1c[c]cc(OC(C)=O)c1 + hydrogen atom ([H])", "bond_dissociation_enthalpy_kj_per_mol": 472}
{"bond": "C-H", "radicals_formed": "CC=Cc1cc[c]c(OC(C)=O)c1 + hydrogen atom ([H])", "bond_dissociation_enthalpy_kj_per_mol": 478}
{"bond": "C-H", "radicals_formed": "[CH2]C(=O)Oc1cccc(C=CC)c1 + hydrogen atom ([H])", "bond_dissociation_enthalpy_kj_per_mol": 413}
{"bond": "C-H", "radicals_formed": "CC=Cc1[c]c(OC(C)=O)ccc1 + hydrogen atom ([H])", "bond_dissociation_enthalpy_kj_per_mol": 471}

**CC=Cc1cccc(S(C)(=O)=O)c1**

{"bond": "C-C", "radicals_formed": "methyl radical ([CH3]) + [CH]=Cc1cccc(S(C)(=O)=O)c1", "bond_dissociation_enthalpy_kj_per_mol": 427}
{"bond": "C-C", "radicals_formed": "[CH]=CC + CS(=O)(=O)c1c[c]ccc1", "bond_dissociation_enthalpy_kj_per_mol": 492}
{"bond": "C-S", "radicals_formed": "CC=Cc1c[c]ccc1 + C[S](=O)=O", "bond_dissociation_enthalpy_kj_per_mol": 348}
{"bond": "C-S", "radicals_formed": "CC=Cc1cccc([S](=O)=O)c1 + methyl radical ([CH3])", "bond_dissociation_enthalpy_kj_per_mol": 300}
{"bond": "C-H", "radicals_formed": "[CH2]C=Cc1cccc(S(C)(=O)=O)c1 + hydrogen atom ([H])", "bond_dissociation_enthalpy_kj_per_mol": 348}
{"bond": "C-H", "radicals_formed": "C[C]=Cc1cccc(S(C)(=O)=O)c1 + hydrogen atom ([H])", "bond_dissociation_enthalpy_kj_per_mol": 451}
{"bond": "C-H", "radicals_formed": "CC=[C]c1cccc(S(C)(=O)=O)c1 + hydrogen atom ([H])", "bond_dissociation_enthalpy_kj_per_mol": 438}
{"bond": "C-H", "radicals_formed": "CC=Cc1[c]ccc(S(C)(=O)=O)c1 + hydrogen atom ([H])", "bond_dissociation_enthalpy_kj_per_mol": 470}
{"bond": "C-H", "radicals_formed": "CC=Cc1c[c]cc(S(C)(=O)=O)c1 + hydrogen atom ([H])", "bond_dissociation_enthalpy_kj_per_mol": 473}
{"bond": "C-H", "radicals_formed": "CC=Cc1cc[c]c(S(C)(=O)=O)c1 + hydrogen atom ([H])", "bond_dissociation_enthalpy_kj_per_mol": 480}
{"bond": "C-H", "radicals_formed": "[CH2]S(=O)(=O)c1cccc(C=CC)c1 + hydrogen atom ([H])", "bond_dissociation_enthalpy_kj_per_mol": 436}
{"bond": "C-H", "radicals_formed": "CC=Cc1[c]c(S(C)(=O)=O)ccc1 + hydrogen atom ([H])", "bond_dissociation_enthalpy_kj_per_mol": 476}